## Calculated electron affinities of radicals (isolated molecules, 298.15 K, machine-learned potential, ±0.5 kcal/mol)

{"radical": "NCCOC(=O)[C](N)N", "anion": "NCCOC(=O)[C-](N)N", "electron_affinity_kcal_per_mol": 17.4}
{"radical": "[NH]C(N)C(=O)OCCN", "anion": "[NH-]C(N)C(=O)OCCN", "electron_affinity_kcal_per_mol": 41.5}